Enthalpies of isomers of C17H24F3N3O (computed, isolated molecules, 298.15 K, machine-learned potential, ±4 kJ/mol):

{"isomer": "CC(C)[C@@H]1CC[C@H](C(C)C)[C@H]1/C=C/c1nncc(OC(F)(F)F)n1", "relative_enthalpy_kj_per_mol": 70}
{"isomer": "FC(F)(F)Oc1ccnc(CN[C@H]2CCCC[C@H]3CNCC[C@@H]32)c1", "relative_enthalpy_kj_per_mol": 0}